Enthalpies of isomers of C11H11N, computed (isolated molecules, 298.15 K, ±0.9 kJ/mol)

isomer: relative enthalpy (kJ/mol)
C=CC(=C)/C=C/c1ccncc1: 0.0
C=CC(=C)/C=C\c1ccncc1: 10.1